# Vibrations of COCC(=O)C(=O)CB(O)O, C5H9BO5 (calculated, isolated molecules, harmonic)

Vibrational wavenumbers, cm⁻¹: 28, 72, 77, 92, 99, 126, 176, 234, 247, 294, 346, 382, 391, 446, 511, 561, 597, 639, 687, 766, 814, 832, 882, 970, 1003, 1039, 1054, 1106, 1138, 1179, 1187, 1204, 1251, 1252, 1296, 1366, 1428, 1451, 1464, 1467, 1492, 1503, 1516, 1753, 1775, 2982, 3002, 3013, 3046, 3062, 3143, 3152, 3732, 3849
Zero-point energy: 96.0 kcal/mol
Entropy at 298.15 K (vibrations below 60 cm^-1 counted as 60): 459.5 J/(mol K)
Rotational constants (GHz): 2.527, 0.514, 0.450